# Proton affinities, computed (isolated molecules, 298.15 K, from a machine-learned potential, ±0.02 eV)

## CC(=O)OC1CO1 (acetoxyoxirane)

ion formed,atom,proton affinity (eV)
CC(=[OH+])OC1CO1,O,8.507

## C=CCNC(=O)C(N)C(C)=O

ion formed,atom,proton affinity (eV)
C=CCNC(=O)C([NH3+])C(C)=O,N,9.589
C=CCNC(=[OH+])C(N)C(C)=O,O,9.486

## C#CC1CCC(=O)C(C=O)C1

ion formed,atom,proton affinity (eV)
C#CC1CCC(=[OH+])C(C=O)C1,O,8.835

## NCc1ccncc1C=O

ion formed,atom,proton affinity (eV)
[NH3+]Cc1ccncc1C=O,N,9.682
NCc1cc[nH+]cc1C=O,N,9.604

## COc1ccc(C(N)=O)cn1

ion formed,atom,proton affinity (eV)
COc1ccc(C(N)=O)c[nH+]1,N,9.538
COc1ccc(C(N)=[OH+])cn1,O,9.218
C[OH+]c1ccc(C(N)=O)cn1,O,7.915

## CCCOC(=O)c1cccc(S(C)(=O)=O)c1

ion formed,atom,proton affinity (eV)
CCCOC(=[OH+])c1cccc(S(C)(=O)=O)c1,O,8.682
CCCOC(=O)c1cccc(S(C)(=O)=[OH+])c1,O,8.584
CCC[OH+]C(=O)c1cccc(S(C)(=O)=O)c1,O,7.844

## NC(=O)C1CCCC(F)O1

ion formed,atom,proton affinity (eV)
NC(=[OH+])C1CCCC(F)O1,O,9.138

## CN(CS(C)(=O)=O)C(=O)CC=O

ion formed,atom,proton affinity (eV)
CN(CS(C)(=O)=O)C(=[OH+])CC=O,O,9.297

## OCC=NCCl

ion formed,atom,proton affinity (eV)
OCC=[NH+]CCl,N,9.379

## CN(C)CNc1cccc(S(C)(=O)=O)c1

ion formed,atom,proton affinity (eV)
C[NH+](C)CNc1cccc(S(C)(=O)=O)c1,N,9.918
CN(C)C[NH2+]c1cccc(S(C)(=O)=O)c1,N,9.328
CN(C)CNc1cccc(S(C)(=O)=[OH+])c1,O,8.884

## C#CCc1ncccc1OC

ion formed,atom,proton affinity (eV)
C#CCc1[nH+]cccc1OC,N,10.086
C#CCc1ncccc1[OH+]C,O,8.433